**Bonds broken and formed (computed, gas phase, 298.15 K, bond dissociation enthalpies in kcal/mol, ±0.5 kcal/mol)**

C#CCNC(=O)OCC(=O)O + chloromethane (CCl) → C#CCNC(=O)OC + O=C(O)CCl
Broken: O-C in C#CCNC(=O)OCC(=O)O 83.6, C-Cl in chloromethane (CCl) 83.6
Formed: O-C in C#CCNC(=O)OC 88.0, C-Cl in O=C(O)CCl 75.9
ΔH = 167.2 - 163.9 = 3.3 kcal/mol

CC(=O)c1ccc(CO)s1 + water (O) → CC(=O)c1ccc(C(O)O)s1 + hydrogen ([H][H])
Broken: C-H in CC(=O)c1ccc(CO)s1 80.3, O-H in water (O) 118.6
Formed: C-O in CC(=O)c1ccc(C(O)O)s1 83.9, H-H in hydrogen ([H][H]) 104.1
ΔH = 198.9 - 188.0 = 10.9 kcal/mol

Cc1cscc1C#N + hydrogen peroxide (OO) → N#Cc1cscc1O + methanol (CO)
Broken: C-C in Cc1cscc1C#N 109.1, O-O in hydrogen peroxide (OO) 50.1
Formed: C-O in N#Cc1cscc1O 112.0, C-O in methanol (CO) 91.8
ΔH = 159.2 - 203.8 = -44.6 kcal/mol